**Bond strengths, computed (isolated molecules, 298.15 K, ±0.02 eV)**

NS(=O)(=O)c1sc(F)cc1OC(F)(F)F:

bond,radicals formed,bond dissociation enthalpy (eV)
C-O,NS(=O)(=O)c1sc(F)cc1[O] + F[C](F)F,3.161
N-S,[NH2] + O=[S](=O)c1sc(F)cc1OC(F)(F)F,3.413
C-S,N[S](=O)=O + Fc1cc(OC(F)(F)F)[c]s1,3.802
N-H,[NH]S(=O)(=O)c1sc(F)cc1OC(F)(F)F + [H],4.722
C-O,NS(=O)(=O)c1[c]cc(F)s1 + [O]C(F)(F)F,4.758
C-H,NS(=O)(=O)c1sc(F)[c]c1OC(F)(F)F + [H],5.167
C-F,NS(=O)(=O)c1s[c]cc1OC(F)(F)F + [F],5.355
C-F,NS(=O)(=O)c1sc(F)cc1O[C](F)F + [F],5.529

C=CC=CCOC=C:

bond,radicals formed,bond dissociation enthalpy (eV)
C-O,[CH2]C=CC=C + C=C[O],1.959
C-H,C=CC=C[CH]OC=C + [H],3.378
C-C,[CH]=CC=C + [CH2]OC=C,4.334
C-O,C=CC=CC[O] + [CH]=C,4.385
C-H,C=[C]C=CCOC=C + [H],4.412
C-H,C=C[C]=CCOC=C + [H],4.443
C-H,C=[C]OCC=CC=C + [H],4.775
C-H,C=CC=[C]COC=C + [H],4.812
C-H,[CH]=CC=CCOC=C + [H],4.850
C-H,[CH]=COCC=CC=C + [H],4.889
C-C,[CH]=C + [CH]=CCOC=C,5.050

CCc1cnc2c(C(C)(CC)CC)onc2c1B(O)O:

bond,radicals formed,bond dissociation enthalpy (eV)
C-C,CC[C](C)c1onc2c(B(O)O)c(CC)cnc12 + [CH2]C,2.919
C-C,CC[C](CC)c1onc2c(B(O)O)c(CC)cnc12 + [CH3],2.971
C-C,[CH3] + [CH2]c1cnc2c(C(C)(CC)CC)onc2c1B(O)O,3.254
C-H,C[CH]c1cnc2c(C(C)(CC)CC)onc2c1B(O)O + [H],3.738
C-C,[CH2]C(C)(CC)c1onc2c(B(O)O)c(CC)cnc12 + [CH3],3.896
C-H,C[CH]C(C)(CC)c1onc2c(B(O)O)c(CC)cnc12 + [H],4.281
C-H,[CH2]CC(C)(CC)c1onc2c(B(O)O)c(CC)cnc12 + [H],4.382
C-H,[CH2]Cc1cnc2c(C(C)(CC)CC)onc2c1B(O)O + [H],4.424
C-H,[CH2]C(CC)(CC)c1onc2c(B(O)O)c(CC)cnc12 + [H],4.450
C-C,[CH2]C + CCC(C)(CC)c1onc2c(B(O)O)[c]cnc12,4.468
C-H,CCc1[c]nc2c(C(C)(CC)CC)onc2c1B(O)O + [H],4.616
C-C,CCc1cnc2[c]onc2c1B(O)O + CC[C](C)CC,4.859
O-H,CCc1cnc2c(C(C)(CC)CC)onc2c1B([O])O + [H],5.041
C-B,CCc1[c]c2noc(C(C)(CC)CC)c2nc1 + O[B]O,5.307
B-O,CCc1cnc2c(C(C)(CC)CC)onc2c1[B]O + [OH],6.521

O=C(O)c1cccc(CC2CCC2)c1:

bond,radicals formed,bond dissociation enthalpy (eV)
C-C,[CH2]c1cccc(C(=O)O)c1 + [CH]1CCC1,3.437
C-H,O=C(O)c1cccc([CH]C2CCC2)c1 + [H],3.818
C-H,O=C(O)c1cccc(C[C]2CCC2)c1 + [H],4.269
C-H,O=C(O)c1cccc(CC2C[CH]C2)c1 + [H],4.340
C-H,O=C(O)c1cccc(CC2[CH]CC2)c1 + [H],4.354
C-C,O=C(O)c1c[c]ccc1 + [CH2]C1CCC1,4.466
C-C,O=[C]O + [c]1cccc(CC2CCC2)c1,4.638
O-H,[O]C(=O)c1cccc(CC2CCC2)c1 + [H],4.736
C-O,O=[C]c1cccc(CC2CCC2)c1 + [OH],4.746
C-H,O=C(O)c1cc[c]c(CC2CCC2)c1 + [H],4.884
C-H,O=C(O)c1c[c]cc(CC2CCC2)c1 + [H],4.892
C-H,O=C(O)c1[c]c(CC2CCC2)ccc1 + [H],4.928
C-H,O=C(O)c1[c]ccc(CC2CCC2)c1 + [H],4.946

C#Cc1cnc(C(=O)O)cn1:

bond,radicals formed,bond dissociation enthalpy (eV)
C-C,C#Cc1cn[c]cn1 + O=[C]O,4.376
C-H,C#Cc1[c]nc(C(=O)O)cn1 + [H],4.763
C-H,C#Cc1cnc(C(=O)O)[c]n1 + [H],4.773
C-O,C#Cc1cnc([C]=O)cn1 + [OH],4.844
O-H,C#Cc1cnc(C([O])=O)cn1 + [H],4.874
C-C,[C]#C + O=C(O)c1cn[c]cn1,5.795
C-H,[C]#Cc1cnc(C(=O)O)cn1 + [H],5.901

CSc1cnnnc1Br:

bond,radicals formed,bond dissociation enthalpy (eV)
C-S,[CH3] + [S]c1cnnnc1Br,3.079
C-Br,CSc1[c]nnnc1 + [Br],3.133
C-S,C[S] + Brc1[c]cnnn1,3.688
C-H,[CH2]Sc1cnnnc1Br + [H],4.161
C-H,CSc1[c]nnnc1Br + [H],4.727

CC(=O)c1cc2ccc(CO)cc2o1:

bond,radicals formed,bond dissociation enthalpy (eV)
C-O,[CH2]c1ccc2cc(C(C)=O)oc2c1 + [OH],3.469
C-H,CC(=O)c1cc2ccc([CH]O)cc2o1 + [H],3.529
C-C,[CH3] + O=[C]c1cc2ccc(CO)cc2o1,3.779
C-H,[CH2]C(=O)c1cc2ccc(CO)cc2o1 + [H],4.160
C-C,CC(=O)c1cc2cc[c]cc2o1 + [CH2]O,4.314
O-H,CC(=O)c1cc2ccc(C[O])cc2o1 + [H],4.544
C-C,C[C]=O + OCc1ccc2c[c]oc2c1,4.589
C-H,CC(=O)c1cc2c[c]c(CO)cc2o1 + [H],4.921
C-H,CC(=O)c1cc2[c]cc(CO)cc2o1 + [H],4.928
C-H,CC(=O)c1cc2ccc(CO)[c]c2o1 + [H],4.996
C-H,CC(=O)c1[c]c2ccc(CO)cc2o1 + [H],5.251

O=C(O)C(CC1CCC1)B(O)O:

bond,radicals formed,bond dissociation enthalpy (eV)
C-C,O=C(O)[CH]B(O)O + [CH2]C1CCC1,3.548
C-H,O=C(O)[C](CC1CCC1)B(O)O + [H],3.794
C-C,O=[C]O + OB(O)[CH]CC1CCC1,3.888
C-C,[CH2]C(B(O)O)C(=O)O + [CH]1CCC1,3.894
C-H,O=C(O)C([CH]C1CCC1)B(O)O + [H],4.229
C-H,O=C(O)C(C[C]1CCC1)B(O)O + [H],4.285
C-B,O=C(O)[CH]CC1CCC1 + O[B]O,4.287
C-H,O=C(O)C(CC1C[CH]C1)B(O)O + [H],4.328
C-H,O=C(O)C(CC1[CH]CC1)B(O)O + [H],4.347
C-O,O=[C]C(CC1CCC1)B(O)O + [OH],4.746
O-H,[O]C(=O)C(CC1CCC1)B(O)O + [H],4.764
O-H,[O]B(O)C(CC1CCC1)C(=O)O + [H],5.016
B-O,O=C(O)C([B]O)CC1CCC1 + [OH],6.508